**Computed conformers of CC(=O)O[C@H](Cc1ccc(Cl)cc1)[C@H]1CO1 (isolated molecules, atoms numbered as in the SMILES, hydrogens last, from a machine-learned potential, ±0.4 kJ/mol)**

| conformer | shape | energy above the lowest (kJ/mol) |
| --- | --- | --- |
| 1 | C1-C2-O4-C5 -177°; C2-O4-C5-C6 -82°; O4-C5-C6-C7 172°; C5-C6-C7-C8 103°; O4-C5-C14-C15 -148° | 0.00 |
| 2 | C1-C2-O4-C5 179°; C2-O4-C5-C6 -82°; O4-C5-C6-C7 177°; C5-C6-C7-C8 -80°; O4-C5-C14-C15 -11° | 1.78 |
| 3 | C1-C2-O4-C5 176°; C2-O4-C5-C6 -145°; O4-C5-C6-C7 62°; C5-C6-C7-C8 -94°; O4-C5-C14-C15 -14° | 4.20 |
| 4 | C1-C2-O4-C5 -179°; C2-O4-C5-C6 -80°; O4-C5-C6-C7 -58°; C5-C6-C7-C8 -92°; O4-C5-C14-C15 -150° | 5.12 |
| 5 | C1-C2-O4-C5 178°; C2-O4-C5-C6 -106°; O4-C5-C6-C7 58°; C5-C6-C7-C8 80°; O4-C5-C14-C15 -148° | 5.22 |